**Computed reaction thermochemistry (isolated molecules, 298.15 K, ±2 kJ/mol)**

reaction: type | reaction enthalpy (kJ/mol) | ΔG (kJ/mol)
- C=CC1(SC)CCCN1 + C → C=C + CSC1(C)CCCN1: exchange of groups with methane | 21.4 | 17.9
- C=CC1(SC)CCCN1 + Cl → CSC1(C(C)Cl)CCCN1: addition of hydrogen chloride to the C=C bond | -71.7 | -25.8
- CCC#CCN(C)C + C → C#CCN(C)C + CCC: exchange of groups with methane | 27.2 | 23.7
- CCC#CCN(C)C + [H][H] → CCC=CCN(C)C: hydrogenation of the C#C bond to C=C | -164.9 | -125.9
- CC(CCl)CBr → C=C(C)CCl + Br: loss of hydrogen bromide | 67.6 | 21.3
- CC(CCl)CBr → C=C(C)CBr + Cl: loss of hydrogen chloride | 56.5 | 10.3
- COCC=[N+]=[N-] + ClCl → COC(Cl)C=[N+]=[N-] + Cl: chlorination of a saturated carbon | -134.6 | -133.1
- COCC=[N+]=[N-] + C → C=[N+]=[N-] + CCOC: exchange of groups with methane | 12.2 | 6.6
- CC(=O)CC(C)=C=O + C#N → CC(=C=O)CC(C)(O)C#N: addition of hydrogen cyanide to the carbonyl group | -44.9 | 5.4
- CC(=O)CC(C)=C=O + NO → CC(=C=O)CC(C)=NO + O: oxime formation | -49.2 | -43.1